Geometry (computed, isolated molecules, Å, at the energy minimum)

29
C10H18O
C -1.1262 1.9372 0.6604
H 2.8710 1.0348 -1.0902
H 1.0379 -0.5929 -1.7448
H 1.7111 2.3503 -1.2474
H -0.4376 -1.1444 1.5824
H -1.1620 2.2332 -0.3914
C 1.1264 -2.9200 0.1631
O -0.9197 -2.7122 -1.0233
C 1.9453 1.3403 -1.5805
H -3.1741 1.2390 0.6503
H 1.2564 -2.9603 1.2442
H 2.1335 1.3833 -2.6521
H -2.2128 0.6631 2.0004
C -0.4797 -0.9272 0.5067
H -1.9543 -0.2500 -0.9041
H -0.1074 0.7167 -1.7271
C 0.8175 0.3654 -1.2676
C -1.8764 -0.4160 0.1714
C -0.1697 -2.2339 -0.1994
C 0.2627 1.4091 1.0040
H 1.0195 2.1738 0.8266
H -1.3345 2.8347 1.2441
H 1.5590 -0.2439 0.6328
C 0.6119 0.1323 0.2322
H -2.6085 -1.1877 0.4088
H 0.2954 1.1821 2.0739
H 1.9673 -2.3576 -0.2448
H 1.1327 -3.9219 -0.2548
C -2.1845 0.8725 0.9262
SMILES: CC[C@H]1CCCC[C@H]1C(C)=O

29
C10H18O
H 1.5228 1.4905 1.0996
H -2.2314 -0.6779 -1.6929
C 0.0103 0.0156 0.7201
H 0.7841 2.2525 3.2935
H 1.9778 2.0085 -2.0295
H -1.9975 -2.4187 -1.6823
C -1.4817 -0.2267 0.9484
H 0.0344 -1.2538 -2.5228
C -0.1827 -1.2805 -1.4524
H -1.4848 -2.3643 0.7342
H 3.2611 0.8493 -2.4554
C 1.8021 0.1201 -1.0668
H 0.3780 -2.1194 -1.0316
H -1.6906 -0.2699 2.0176
C -1.6721 -1.4881 -1.2153
H -0.1958 0.8585 -1.2485
H -3.0487 -1.6214 0.4443
C 0.4767 1.3221 1.3623
H 0.5757 -0.8082 1.1684
H 0.8681 0.4940 3.3212
C -1.9774 -1.5016 0.2763
C 0.3152 0.0084 -0.7802
H -0.0961 2.1496 0.9308
H -0.6922 1.3048 3.2005
H 1.6131 0.6889 -3.1259
O 2.6221 -0.4705 -0.3971
C 2.2014 0.9632 -2.2496
C 0.3475 1.3446 2.8799
H -2.0395 0.6306 0.5531
SMILES: CC[C@H]1CCCC[C@@H]1C(C)=O

23
C7H13NOS
C 0.4819 0.1490 0.5688
H 0.8624 0.4303 4.0184
H 1.2266 -0.4622 -2.0458
H 0.2718 1.9963 -0.4947
C 0.7186 0.7927 1.9229
O 1.1129 1.9337 2.0235
S -1.2836 -0.4904 -3.5576
H -0.6038 -1.8470 -1.0495
H 0.8245 -1.0560 3.0294
H 1.9038 1.3567 -0.5134
H -1.2374 -1.0423 1.1750
H -2.2443 -1.1850 -1.0954
C -1.1976 -0.9218 -0.9587
C 0.8525 1.0773 -0.5765
C 0.4311 -0.0465 3.1444
H -0.5112 -1.5962 -3.6881
H 0.7829 1.1042 -2.7357
C -0.9723 -0.3073 0.4140
H -0.6471 -0.1305 3.2833
N -0.8280 0.0198 -2.0109
H -1.6343 0.5537 0.5325
H 1.1153 -0.7472 0.5312
C 0.5756 0.4188 -1.9171
SMILES: CC(=O)C1CCN(S)CC1

34
C14H19N
C 0.6561 1.4044 -3.5951
H -1.4562 2.8622 -0.2493
H -1.6155 0.4679 -1.5787
H 1.6782 1.1083 -3.3501
H 0.6658 1.9197 -4.5532
H -0.4098 3.8738 -3.7843
H -0.8154 4.1173 -2.0000
H 2.5546 -2.6751 1.4326
H 2.1265 -4.7529 2.5824
C 0.9383 -1.3443 0.9698
C -1.0119 0.1972 0.5005
C -0.4125 -1.0296 1.1353
H -1.2364 -3.6326 3.1698
H 0.4791 1.3567 1.5664
C -0.6191 -2.9933 2.5514
H 1.1589 1.4536 -0.8916
H -1.1644 1.8255 1.9755
H 1.5645 -0.7119 0.3516
C -0.4079 3.4849 -2.7751
C 1.5042 -2.4556 1.5769
N 1.3119 -4.3830 3.0435
H 0.1565 3.3919 0.2409
H 0.0777 0.4857 -3.7041
C 0.1109 1.6786 -1.1316
C 0.7296 -3.2968 2.3790
H 0.6620 -5.1190 3.2659
H -2.0945 0.1325 0.6203
C -0.4518 2.5176 0.0110
C -1.1743 -1.8768 1.9352
C 0.0842 2.2722 -2.5114
H -0.1537 -0.4935 -1.4089
C -0.6890 0.3666 -1.0096
C -0.5204 1.5120 1.1550
H -2.2263 -1.6641 2.0800
SMILES: C=C(C)[C@H]1CC[C@H](c2ccc(N)cc2)C1